Computed heats of reaction (gas phase, 298.15 K, machine-learned potential, ±2 kJ/mol)

{"reaction": "CC(N)(O)C(F)(F)F + ClCl -> NC(O)(CCl)C(F)(F)F + Cl", "type": "chlorination of a saturated carbon", "heat_of_reaction_kj_per_mol": -109, "gibbs_energy_of_reaction_kj_per_mol": -106}
{"reaction": "CC(N)(O)C(F)(F)F + C -> CC(F)(F)F + CC(N)O", "type": "exchange of groups with methane", "heat_of_reaction_kj_per_mol": 9, "gibbs_energy_of_reaction_kj_per_mol": 2}
{"reaction": "CC(N)(O)C(F)(F)F -> C=C(N)C(F)(F)F + O", "type": "loss of water", "heat_of_reaction_kj_per_mol": 64, "gibbs_energy_of_reaction_kj_per_mol": 15}
{"reaction": "CC(N)(O)C(F)(F)F + C -> CC(C)(N)O + FC(F)F", "type": "exchange of groups with methane", "heat_of_reaction_kj_per_mol": 25, "gibbs_energy_of_reaction_kj_per_mol": 17}